# Bonds broken and formed, calculated (gas phase, 298.15 K, bond dissociation enthalpies in kcal/mol, ±0.5 kcal/mol)

C=C=CC(F)(F)F + N -> C=C=CN + FC(F)F
Broken: C-C in C=C=CC(F)(F)F 85.9, N-H in N 107.2
Formed: C-N in C=C=CN 77.1, C-H in FC(F)F 106.6
ΔH = 193.1 - 183.7 = 9.4 kcal/mol